Heats of reaction, calculated (isolated molecules, 298.15 K, ±3 kJ/mol)

| reaction | type | reaction enthalpy (kJ/mol) | Gibbs energy of reaction (kJ/mol) |
| --- | --- | --- | --- |
| C#CC1CCCCC1[N+](=O)[O-] + [H][H] (hydrogen) -> C=CC1CCCCC1[N+](=O)[O-] | hydrogenation of the C#C bond to C=C | -174.1 | -137.2 |
| C#CC1CCCCC1[N+](=O)[O-] + 3 [H][H] (hydrogen) -> C#CC1CCCCC1N + 2 O (water) | reduction of the nitro group with hydrogen | -437.2 | -422.2 |
| C#CC1CCCCC1[N+](=O)[O-] + C (methane) -> C#C (acetylene) + CC1CCCCC1[N+](=O)[O-] | exchange of groups with methane | 20.2 | 20.9 |
| C#CC1CCCCC1[N+](=O)[O-] + ClCl (chlorine) -> C#CC1CC(Cl)CCC1[N+](=O)[O-] + Cl (hydrogen chloride) | chlorination of a saturated carbon | -127.4 | -125.3 |